Geometry (calculated, gas phase, Å, at the energy minimum):

19
C6H9FO2S
C -1.165 -1.090 -1.104
C -1.284 -0.046 -0.275
H 1.406 2.049 2.133
C -0.335 2.027 0.857
H -1.056 1.932 1.673
O -0.119 -2.535 -2.976
F 0.644 3.896 1.897
H -2.268 0.318 -0.006
H 1.658 2.799 0.549
H -0.805 2.666 0.106
S 0.344 -1.721 -1.830
H -0.116 -3.555 -0.384
O 1.007 0.165 0.203
C 0.728 -2.879 -0.501
C -0.103 0.665 0.259
H 0.941 -2.324 0.407
H 1.605 -3.429 -0.834
H -2.027 -1.592 -1.531
C 0.943 2.654 1.356
SMILES: C[S@@](=O)/C=C\C(=O)CCF

21
C6H11NO2S
H 0.481 -0.470 -3.711
O 2.182 1.674 -3.206
C -0.239 0.344 0.419
C -0.915 0.495 1.758
C -0.428 -0.502 2.790
S 1.683 0.813 -2.109
C 1.128 -0.722 -2.875
H -1.609 1.795 -0.527
H -0.209 -2.165 1.646
C -0.681 1.255 -0.661
O 0.644 -0.472 0.217
C 0.046 1.452 -1.766
H 0.652 -0.378 2.924
H -0.753 1.524 2.095
H 2.028 -1.217 -3.233
N -0.811 -1.856 2.398
H -0.906 -0.275 3.742
H 0.622 -1.330 -2.131
H -0.254 2.147 -2.543
H -0.671 -2.495 3.168
H -1.991 0.382 1.604
SMILES: C[S@@](=O)/C=C\C(=O)CCN

28
C8H16O2SSi
H -0.852 -2.612 4.043
H 0.487 2.321 -3.769
H -0.600 2.044 0.387
H -1.733 2.309 -0.932
C -0.673 2.272 -0.677
S -0.209 -0.490 3.185
H -1.598 -0.659 -1.801
H -0.005 -1.456 -1.907
H 2.147 0.695 -0.162
C -0.677 -0.985 0.072
H 1.585 -1.930 2.525
O -1.639 -0.659 0.752
C 0.713 -1.507 2.037
H 1.207 -2.155 0.105
H 2.508 1.873 -1.419
C 0.498 -1.618 0.722
O 0.709 -0.326 4.337
C -0.591 -0.696 -1.385
C 0.048 1.354 -3.522
C -1.401 -1.756 3.660
H -1.000 1.378 -3.820
C 2.021 0.917 -1.222
H -2.012 -2.009 2.799
H 0.552 0.596 -4.124
H -0.250 3.264 -0.842
H -2.004 -1.314 4.449
H 2.551 0.152 -1.793
Si 0.219 0.999 -1.699
SMILES: C[S@@](=O)/C=C\C(=O)C[Si](C)(C)C

23
C9H10O3S
C -1.357 -1.696 -0.661
C 0.808 1.064 1.680
H -0.619 0.597 3.210
H -1.209 -1.643 -4.268
H 2.876 0.414 1.786
C 2.358 2.278 0.625
C -0.066 0.111 2.408
H -1.140 -0.318 -3.066
S -0.690 -2.450 -2.117
C -0.536 -1.156 0.237
C -1.075 -0.564 1.493
O 0.757 -2.152 -2.153
C 2.141 1.117 1.435
H -2.429 -1.749 -0.513
H 0.567 -0.665 2.842
C -1.496 -1.326 -3.269
H -2.576 -1.397 -3.147
C 1.139 2.835 0.438
H 0.798 3.705 -0.091
O 0.178 2.110 1.072
H 3.292 2.642 0.235
H 0.530 -1.132 0.043
O -2.251 -0.626 1.781
SMILES: C[S@@](=O)/C=C/C(=O)Cc1ccco1

17
C6H7NO2S
C 0.604 0.705 1.371
O 2.236 0.168 -0.210
H 1.134 -1.586 -2.246
O -1.906 -0.690 -0.645
C -1.117 0.898 3.050
H -0.466 1.714 -0.995
H 1.369 0.674 2.134
H 0.552 -1.986 -0.601
C 1.099 0.556 -0.013
C -0.695 0.807 1.688
H -0.255 -2.692 -2.028
C 0.263 -1.820 -1.637
H -1.475 0.764 0.938
S -0.912 -0.469 -1.722
H 0.836 1.098 -2.046
C 0.204 0.877 -1.187
N -1.472 0.982 4.150
SMILES: C[S@@](=O)CC(=O)/C=C/C#N

17
C6H7NO2S
C 2.100 1.485 -0.431
S 1.233 0.099 -1.170
C -1.416 -1.842 0.846
C -1.125 -0.643 1.373
H -1.129 0.032 -1.361
H -1.693 -2.650 1.508
O -0.513 1.594 1.389
H 1.811 1.595 0.611
C -1.419 -2.184 -0.541
H 1.879 2.389 -0.995
H 3.157 1.242 -0.512
H -0.549 1.705 -1.118
O 1.503 -1.074 -0.307
C -0.707 0.609 0.699
N -1.477 -2.496 -1.655
H -1.184 -0.533 2.448
C -0.469 0.672 -0.784
SMILES: C[S@@](=O)CC(=O)/C=C\C#N